## Conformers, calculated (isolated molecules, atoms numbered as in the SMILES, hydrogens last, from a machine-learned potential, ±0.1 kcal/mol)

### CO[C@@]1(C)CCCN[C@H](/N=C(\C(F)F)n2cncn2)[C@H]1N

conformer	shape	energy above the lowest (kcal/mol)
1	C1-O2-C3-C4 -61°; N8-C9-N10-C11 156°; N10-C11-C12-F13 135°; N10-C11-N15-C16 -15°; C9-C20-N21-H40 -133°	0.00
2	C1-O2-C3-C4 -60°; N8-C9-N10-C11 114°; N10-C11-C12-F13 62°; N10-C11-N15-C16 3°; C9-C20-N21-H40 -51°	0.95
3	C1-O2-C3-C4 -56°; N8-C9-N10-C11 60°; N10-C11-C12-F13 -120°; N10-C11-N15-C16 177°; C9-C20-N21-H40 -47°	0.99
4	C1-O2-C3-C4 -56°; N8-C9-N10-C11 149°; N10-C11-C12-F13 124°; N10-C11-N15-C16 -7°; C9-C20-N21-H40 69°	1.03
5	C1-O2-C3-C4 -62°; N8-C9-N10-C11 165°; N10-C11-C12-F13 137°; N10-C11-N15-C16 -18°; C9-C20-N21-H40 119°	1.90

### CP(C)[C@@H]1C=CC1

conformer	shape	energy above the lowest (kcal/mol)
1	C1-P2-C4-C5 -80°	0.00
2	C1-P2-C4-C5 37°	0.05

### N#C[C@@H](CS)N=O

conformer	shape	energy above the lowest (kcal/mol)
1	C2-C3-C4-S5 -64°; C3-C4-S5-H11 68°; C2-C3-N6-O7 142°	0.00
2	C2-C3-C4-S5 -66°; C3-C4-S5-H11 64°; C2-C3-N6-O7 -133°	0.08
3	C2-C3-C4-S5 60°; C3-C4-S5-H11 72°; C2-C3-N6-O7 5°	0.19
4	C2-C3-C4-S5 -175°; C3-C4-S5-H11 -72°; C2-C3-N6-O7 122°	0.27
5	C2-C3-C4-S5 -167°; C3-C4-S5-H11 -76°; C2-C3-N6-O7 -118°	0.35

### O=C(O)C[SiH2]CCCl

conformer	shape	energy above the lowest (kcal/mol)
1	O1-C2-O3-H9 0°; O1-C2-C4-Si5 77°; C2-C4-Si5-C6 -59°; C4-Si5-C6-C7 -41°; Si5-C6-C7-Cl8 -55°	0.00
2	O1-C2-O3-H9 1°; O1-C2-C4-Si5 98°; C2-C4-Si5-C6 67°; C4-Si5-C6-C7 42°; Si5-C6-C7-Cl8 54°	0.96
3	O1-C2-O3-H9 -1°; O1-C2-C4-Si5 82°; C2-C4-Si5-C6 -78°; C4-Si5-C6-C7 66°; Si5-C6-C7-Cl8 177°	1.27
4	O1-C2-O3-H9 -1°; O1-C2-C4-Si5 -83°; C2-C4-Si5-C6 -45°; C4-Si5-C6-C7 82°; Si5-C6-C7-Cl8 -177°	1.76
5	O1-C2-O3-H9 0°; O1-C2-C4-Si5 3°; C2-C4-Si5-C6 -62°; C4-Si5-C6-C7 -177°; Si5-C6-C7-Cl8 179°	2.73